## Geometry (calculated, isolated molecules, Å, at the energy minimum)

25
C6H12BNO5
H -0.285 0.645 1.610
H 1.788 1.361 -1.230
C 1.086 0.624 -1.615
C -0.926 1.819 -1.103
C 1.649 -0.467 0.687
H 1.578 -1.048 2.723
H 0.367 -4.206 1.193
C -2.238 2.390 -1.558
N -0.126 1.279 -2.050
O -1.148 -2.503 2.039
H -2.387 2.303 -2.631
O -0.572 1.841 0.071
C 0.865 -0.944 1.900
H -3.037 1.868 -1.036
O -0.104 0.027 2.329
H -2.279 3.438 -1.272
O 0.895 -3.407 1.254
H 1.538 0.119 -2.468
H -1.481 -1.643 2.318
C 0.771 -0.416 -0.539
H 2.096 0.511 0.867
B 0.150 -2.347 1.679
H -0.495 1.100 -2.965
H 2.458 -1.174 0.482
O -0.163 -1.170 -0.688
SMILES: CC(=O)NCC(=O)C[C@@H](O)B(O)O

23
C7H11NO4
C 0.629 1.459 -1.996
C -0.921 -0.823 -0.942
H 2.175 0.029 -2.182
H -1.479 -1.749 0.893
C -1.562 -0.763 0.429
H 0.871 -1.900 -1.268
O 0.684 -0.421 -3.457
O 0.088 1.882 -1.000
H -0.071 0.989 4.093
H -0.777 1.108 0.988
H 1.487 0.481 3.454
C 1.082 0.021 -2.178
C 0.587 -0.870 -1.045
O -0.124 -1.439 2.704
H -0.257 -0.635 -3.382
H -2.615 -0.523 0.292
O -1.611 -0.852 -1.943
N -0.910 0.166 1.314
H 0.562 1.762 2.632
C -0.189 -0.264 2.388
H 1.049 -0.588 -0.103
H 0.809 2.107 -2.869
C 0.493 0.823 3.178
SMILES: CC(=O)NCC(=O)C[C@@H](O)C=O